A distorted molecule: calculated positions (Å), displacements from the relaxed shape (Å), forces (meV/Å, ±9) and work on the way back, half of force times distance (meV); atoms in the order of the SMILES, hydrogens last

CS(=O)(=O)[C@H](O)[C@H](O)C=O

atom x y z dx dy dz Fx Fy Fz work
C1 2.086 0.850 -0.757 -0.031 0.027 0.000 3007 -1916 913 72
S2 1.472 -0.772 -0.411 0.071 -0.031 -0.025 -6033 780 -3543 182
O3 2.204 -1.530 0.497 -0.062 -0.084 -0.030 2738 -1485 2056 53
O4 0.969 -1.383 -1.653 -0.019 -0.019 -0.047 1466 938 1456 57
C5 -0.079 -0.421 0.595 -0.016 -0.051 -0.037 -581 2610 156 65
O6 -0.412 -1.518 1.358 -0.048 0.018 0.020 1947 -809 235 52
C7 -1.358 0.028 -0.242 -0.099 0.018 -0.014 3258 -1067 -1051 164
O8 -0.991 1.250 -0.886 0.014 0.024 -0.015 -1066 -731 728 22
C9 -2.529 0.121 0.650 -0.032 -0.003 0.014 -2164 2078 352 -34
O10 -3.169 1.213 0.704 -0.051 0.053 0.029 1736 -3374 151 131
H11 2.373 1.290 0.183 -0.027 -0.025 0.014 -89 246 402 -1
H12 3.039 0.666 -1.303 0.042 0.063 0.053 -768 264 37 7
H13 1.389 1.411 -1.268 -0.002 0.008 0.052 -1484 900 -1151 25
H14 0.218 0.484 1.241 0.001 0.019 -0.043 -357 -1040 -700 -5
H15 0.489 -1.862 1.613 0.016 0.066 -0.011 -1361 -78 12 14
H16 -1.460 -0.791 -1.010 -0.042 0.005 -0.058 -323 682 649 10
H17 -1.724 1.817 -0.609 0.006 0.002 0.006 46 494 -199 0
H18 -2.785 -0.848 1.207 0.011 -0.087 -0.001 28 1507 -502 65

Sum of the work: 879 meV. Energy above the relaxed shape: 895 meV